Bond dissociation enthalpies (computed, gas phase, 298.15 K, from a machine-learned potential, ±0.02 eV):

N#Cc1ccc(N)cn1:

| bond | radicals formed | bond dissociation enthalpy (eV) |
| --- | --- | --- |
| N-H | N#Cc1ccc([NH])cn1 + [H] (hydrogen atom) | 4.033 |
| C-N | N#Cc1cc[c]cn1 + [NH2] (amino radical) | 4.622 |
| C-H | N#Cc1ccc(N)[c]n1 + [H] (hydrogen atom) | 4.645 |
| C-H | N#Cc1c[c]c(N)cn1 + [H] (hydrogen atom) | 4.919 |
| C-H | N#Cc1[c]cc(N)cn1 + [H] (hydrogen atom) | 4.949 |
| C-C | [C]#N + Nc1cc[c]nc1 | 5.581 |

CC(C)(C)C1CCNC1:

| bond | radicals formed | bond dissociation enthalpy (eV) |
| --- | --- | --- |
| C-C | C[C](C)C (tert-butyl radical) + [CH]1CCNC1 | 3.592 |
| C-C | [CH3] (methyl radical) + C[C](C)C1CCNC1 | 3.749 |
| C-H | CC(C)(C)C1C[CH]NC1 + [H] (hydrogen atom) | 3.932 |
| C-H | CC(C)(C)C1[CH]NCC1 + [H] (hydrogen atom) | 3.938 |
| N-H | CC(C)(C)C1CC[N]C1 + [H] (hydrogen atom) | 3.975 |
| C-H | CC(C)(C)[C]1CCNC1 + [H] (hydrogen atom) | 4.130 |
| C-H | CC(C)(C)C1[CH]CNC1 + [H] (hydrogen atom) | 4.217 |
| C-H | [CH2]C(C)(C)C1CCNC1 + [H] (hydrogen atom) | 4.436 |

COC(=O)COC(=O)NCOC(C)=O:

| bond | radicals formed | bond dissociation enthalpy (eV) |
| --- | --- | --- |
| C-O | [CH2]C(=O)OC + CC(=O)OCNC([O])=O | 3.654 |
| C-O | [CH2]NC(=O)OCC(=O)OC + CC([O])=O | 3.784 |
| C-O | [CH3] (methyl radical) + CC(=O)OCNC(=O)OCC([O])=O | 3.895 |
| C-C | CO[C]=O + [CH2]OC(=O)NCOC(C)=O | 3.963 |
| C-H | COC(=O)[CH]OC(=O)NCOC(C)=O + [H] (hydrogen atom) | 4.140 |
| C-C | COC(=O)COC(=O)NCO[C]=O + [CH3] (methyl radical) | 4.145 |
| C-H | [CH2]C(=O)OCNC(=O)OCC(=O)OC + [H] (hydrogen atom) | 4.282 |
| C-H | [CH2]OC(=O)COC(=O)NCOC(C)=O + [H] (hydrogen atom) | 4.336 |
| C-H | COC(=O)COC(=O)N[CH]OC(C)=O + [H] (hydrogen atom) | 4.350 |
| C-N | COC(=O)COC([NH])=O + [CH2]OC(C)=O | 4.357 |
| C-O | C[O] (methoxy radical) + CC(=O)OCNC(=O)OC[C]=O | 4.373 |
| C-O | COC(=O)COC(=O)NC[O] + C[C]=O (acetyl radical) | 4.404 |
| C-O | COC(=O)C[O] + CC(=O)OCN[C]=O | 4.447 |
| C-N | COC(=O)CO[C]=O + CC(=O)OC[NH] | 4.602 |
| N-H | COC(=O)COC(=O)[N]COC(C)=O + [H] (hydrogen atom) | 4.879 |

NCc1ccccc1N:

| bond | radicals formed | bond dissociation enthalpy (eV) |
| --- | --- | --- |
| C-N | [NH2] (amino radical) + [CH2]c1ccccc1N | 3.279 |
| C-H | N[CH]c1ccccc1N + [H] (hydrogen atom) | 3.642 |
| N-H | [NH]c1ccccc1CN + [H] (hydrogen atom) | 3.988 |
| C-C | [CH2]N + Nc1[c]cccc1 | 4.283 |
| N-H | [NH]Cc1ccccc1N + [H] (hydrogen atom) | 4.407 |
| C-N | NCc1[c]cccc1 + [NH2] (amino radical) | 4.638 |
| C-H | NCc1[c]cccc1N + [H] (hydrogen atom) | 4.866 |
| C-H | NCc1cc[c]cc1N + [H] (hydrogen atom) | 4.874 |
| C-H | NCc1ccc[c]c1N + [H] (hydrogen atom) | 4.899 |
| C-H | NCc1c[c]ccc1N + [H] (hydrogen atom) | 4.924 |